# Enthalpies of isomers, computed (gas phase, 298.15 K, ±0.3 kcal/mol)

## C6H10ClN

{"isomer": "Cl[C@@H]1N[C@@H]2CCC[C@@H]12", "relative_enthalpy_kcal_per_mol": 27.3}
{"isomer": "Cl[C@@H]1N[C@H]2CCC[C@H]12", "relative_enthalpy_kcal_per_mol": 26.4}
{"isomer": "Cl[C@@H]1N[C@@H]2CCC[C@H]12", "relative_enthalpy_kcal_per_mol": 0.4}
{"isomer": "Cl[C@@H]1N[C@H]2CCC[C@@H]12", "relative_enthalpy_kcal_per_mol": 0.0}

## C16H16

{"isomer": "CCc1cccc(/C=C\\c2ccccc2)c1", "relative_enthalpy_kcal_per_mol": 2.3}
{"isomer": "CCc1cccc(/C=C/c2ccccc2)c1", "relative_enthalpy_kcal_per_mol": 0.0}

## C16H29NO3

{"isomer": "CCO[C@@H]1CCCCC[C@@H]1OC(=O)[C@H]1CCCNCC1", "relative_enthalpy_kcal_per_mol": 0.3}
{"isomer": "CCO[C@@H]1CCCCC[C@H]1OC(=O)[C@H]1CCCNCC1", "relative_enthalpy_kcal_per_mol": 0.3}
{"isomer": "CCO[C@@H]1CCCCC[C@H]1OC(=O)[C@@H]1CCCNCC1", "relative_enthalpy_kcal_per_mol": 0.2}
{"isomer": "CCO[C@@H]1CCCCC[C@@H]1OC(=O)[C@@H]1CCCNCC1", "relative_enthalpy_kcal_per_mol": 0.0}